# Bonds broken and formed (computed, gas phase, 298.15 K, bond dissociation enthalpies in kJ/mol, ±1.9 kJ/mol)

CC(C)C=CCN + F (hydrogen fluoride) → CC(C)C=CF + CN (methylamine)
Broken: C-C in CC(C)C=CCN 391, F-H in F (hydrogen fluoride) 570
Formed: C-F in CC(C)C=CF 517, C-H in CN (methylamine) 388
ΔH = 961 - 905 = 56 kJ/mol

CS(=O)C=CC=CC=O + O (water) → O=CO (formic acid) + C=CC=CS(C)=O
Broken: C-C in CS(=O)C=CC=CC=O 412, O-H in O (water) 496
Formed: C-O in O=CO (formic acid) 457, C-H in C=CC=CS(C)=O 470
ΔH = 908 - 927 = -19 kJ/mol

O=C(CCF)NO + Cl (hydrogen chloride) → O=C(CC(F)Cl)NO + [H][H] (hydrogen)
Broken: C-H in O=C(CCF)NO 420, Cl-H in Cl (hydrogen chloride) 431
Formed: C-Cl in O=C(CC(F)Cl)NO 357, H-H in [H][H] (hydrogen) 435
ΔH = 851 - 792 = 59 kJ/mol